Computed positions (Å), a relaxed molecule. Atoms in the order of the SMILES, hydrogens last

atom x y z
C1 -1.438 -2.963 -1.565
C2 -1.566 -1.873 -0.812
C3 -0.842 -0.584 -1.081
N4 -1.831 0.447 -1.365
C5 -1.396 1.636 -1.955
C6 -0.135 2.059 -2.037
F7 0.114 3.271 -2.585
C8 0.022 -0.214 0.108
C9 1.324 -0.699 0.197
C10 2.126 -0.409 1.291
C11 1.638 0.383 2.332
N12 2.420 0.637 3.462
C13 0.331 0.867 2.247
C14 -0.464 0.570 1.150
H15 -1.967 -3.875 -1.328
H16 -0.793 -2.971 -2.433
H17 -2.209 -1.876 0.062
H18 -0.182 -0.732 -1.948
H19 -2.635 0.067 -1.841
H20 -2.179 2.274 -2.338
H21 0.751 1.565 -1.677
H22 1.721 -1.313 -0.604
H23 3.137 -0.795 1.341
H24 2.170 1.479 3.953
H25 3.412 0.598 3.293
H26 -0.060 1.484 3.047
H27 -1.467 0.968 1.085

Bonds of each atom but hydrogen, with their lengths:
C1: C2 1.331, H15 1.081, H16 1.081
C2: C1 1.331, C3 1.503, H17 1.085
C3: C2 1.503, N4 1.457, C8 1.516, H18 1.100
N4: C3 1.457, C5 1.397, H19 1.009
C5: N4 1.397, C6 1.333, H20 1.080
C6: C5 1.333, F7 1.353, H21 1.076
F7: C6 1.353
C8: C3 1.516, C9 1.392, C14 1.392
C9: C8 1.392, C10 1.387, H22 1.085
C10: C9 1.387, C11 1.396, H23 1.083
C11: C10 1.396, N12 1.397, C13 1.396
N12: C11 1.397, H24 1.006, H25 1.007
C13: C11 1.396, C14 1.387, H26 1.083
C14: C8 1.392, C13 1.387, H27 1.081

Double bonds: C1=C2, C5=C6
Aromatic bonds: C8:C9, C8:C14, C9:C10, C10:C11, C11:C13, C13:C14

SMILES: C=C[C@@H](N/C=C/F)c1ccc(N)cc1